Geometry and vibrations (calculated, isolated molecules, Å, at the energy minimum):

**CSc1nc(C[C@@H]2OCC[C@H](C)S2)c[nH]1, C10H16N2OS2**

31
CSc1nc(C[C@@H]2OCC[C@H](C)S2)c[nH]1 C10H16N2OS2
C 1.414 1.190 1.089
S 0.086 -1.581 0.371
H -3.403 -2.665 -0.301
C -0.933 -3.692 -0.989
H 1.855 4.543 -3.038
C 2.698 0.804 1.331
O -1.943 -0.271 1.556
C 0.162 0.768 1.773
H -0.020 -3.691 -1.583
H -2.434 -2.904 1.160
H -0.404 1.643 2.094
H -0.774 -4.326 -0.117
H -3.844 -0.881 1.353
H -3.127 -0.221 -0.127
C -0.747 -0.036 0.860
H 0.963 3.081 -2.540
C -2.573 -2.262 0.287
H 3.124 0.134 2.055
C -1.309 -2.286 -0.558
H 0.390 0.170 2.655
C -2.942 -0.862 0.744
H -1.735 -4.126 -1.587
H -1.457 -1.660 -1.443
C 2.615 2.196 -0.374
H 1.168 4.423 -1.396
S 3.203 3.187 -1.685
H -0.955 0.528 -0.057
N 3.465 1.455 0.385
N 1.370 2.065 0.016
C 1.627 3.874 -2.212
H 4.461 1.401 0.279

Frequencies (harmonic, cm-1): 19, 33, 40, 60, 87, 141, 151, 174, 191, 222, 238, 290, 304, 314, 318, 366, 398, 415, 441, 469, 487, 501, 578, 655, 677, 686, 708, 737, 744, 772, 861, 895, 953, 977, 979, 988, 991, 1002, 1018, 1036, 1057, 1085, 1105, 1117, 1142, 1180, 1189, 1219, 1227, 1275, 1286, 1296, 1319, 1329, 1347, 1356, 1360, 1385, 1396, 1412, 1416, 1457, 1463, 1468, 1480, 1484, 1498, 1504, 1506, 1518, 1626, 2985, 3006, 3022, 3022, 3034, 3054, 3065, 3083, 3110, 3110, 3111, 3120, 3166, 3170, 3281, 3676
Zero-point energy: 672.5 kJ/mol
Entropy at 298.15 K (vibrations below 60 cm^-1 counted as 60): 531.1 J/(mol K)
Rotational constants (GHz): 0.903, 0.224, 0.223

**CSc1nc(CSc2cccc3c2CCC3)cnc1Cl, C15H15ClN2S2**

35
CSc1nc(CSc2cccc3c2CCC3)cnc1Cl C15H15ClN2S2
C 0.462 1.919 -2.354
C -2.458 0.341 -1.346
Cl 4.200 -0.728 1.309
C 0.116 0.142 2.595
H -3.020 -2.166 0.876
C 3.166 0.062 0.178
N 1.313 -0.070 -1.290
H -0.338 -2.095 -0.849
H 0.874 2.785 -2.870
H -0.683 2.126 2.137
C -2.986 -0.828 -0.810
C -1.148 0.668 0.645
C -2.606 -1.256 0.461
C 1.491 1.239 -1.515
H 0.361 0.488 3.596
C -1.533 1.100 -0.622
C 0.503 -2.728 -1.115
S -0.887 2.597 -1.321
H -3.699 -1.403 -1.385
H 0.969 -0.426 2.220
C -1.133 -0.756 2.558
N 3.379 1.332 -0.068
H -0.902 -1.806 2.738
H 0.756 -2.587 -2.162
S 1.922 -2.367 -0.069
C -0.190 1.296 1.624
H -2.760 0.677 -2.328
H 0.700 1.704 1.148
C 2.134 -0.673 -0.440
H 0.266 -3.772 -0.925
C -1.686 -0.506 1.179
C 2.537 1.930 -0.918
H -1.862 -0.446 3.311
H 2.698 2.982 -1.109
H 0.045 1.225 -3.079

Frequencies (harmonic, cm-1): 29, 49, 60, 71, 74, 106, 122, 146, 158, 170, 183, 208, 221, 236, 253, 283, 316, 362, 397, 402, 438, 461, 469, 478, 502, 525, 552, 599, 606, 645, 671, 697, 719, 726, 740, 787, 790, 812, 861, 885, 892, 912, 916, 925, 932, 950, 982, 988, 995, 1024, 1060, 1075, 1076, 1140, 1146, 1159, 1176, 1193, 1198, 1221, 1238, 1242, 1245, 1268, 1295, 1298, 1323, 1346, 1349, 1354, 1362, 1436, 1461, 1464, 1468, 1479, 1482, 1488, 1492, 1507, 1554, 1589, 1617, 1638, 3029, 3032, 3057, 3058, 3072, 3093, 3105, 3119, 3138, 3156, 3166, 3175, 3186, 3191, 3201
Zero-point energy: 709.0 kJ/mol
Entropy at 298.15 K (vibrations below 60 cm^-1 counted as 60): 583.1 J/(mol K)
Rotational constants (GHz): 0.386, 0.251, 0.209